Relaxed molecules, calculated positions (Å). Atoms in the order of the SMILES, hydrogens last

**C=CCC(=O)C(=O)C#CC**

Angles: C1–C2–C3 123°, C2–C3–C4 113°, C3–C4–O5 125°, C3–C4–C6 115°, O5–C4–C6 120°, C4–C6–O7 120°, C4–C6–C8 116°, O7–C6–C8 124°, C6–C8–C9 179°, C8–C9–C10 180°

atom x y z
C1 2.269 -1.092 -3.141
C2 2.215 -0.717 -1.865
C3 1.365 0.408 -1.374
C4 0.482 0.011 -0.218
O5 0.514 -1.059 0.338
C6 -0.499 1.096 0.263
O7 -0.507 2.186 -0.268
C8 -1.364 0.727 1.353
C9 -2.082 0.400 2.268
C10 -2.951 0.007 3.367
H11 1.681 -0.593 -3.899
H12 2.903 -1.907 -3.458
H13 2.802 -1.242 -1.122
H14 1.974 1.248 -1.024
H15 0.738 0.819 -2.167
H16 -3.869 -0.426 2.976
H17 -2.460 -0.735 3.993
H18 -3.210 0.869 3.978

**C#CCN(C)C=C**

Angles: C1–C2–C3 177°, C2–C3–N4 114°, C3–N4–C5 115°, C3–N4–C6 115°, C5–N4–C6 116°, N4–C6–C7 127°

atom x y z
C1 -1.498 1.045 -2.202
C2 -1.348 1.004 -1.007
C3 -1.102 0.930 0.443
N4 0.072 0.154 0.799
C5 1.322 0.701 0.319
C6 -0.080 -1.223 0.699
C7 0.864 -2.113 0.371
H8 -1.646 1.082 -3.252
H9 -1.969 0.490 0.935
H10 -0.982 1.940 0.836
H11 2.146 0.260 0.875
H12 1.325 1.775 0.488
H13 1.476 0.511 -0.750
H14 -1.076 -1.564 0.957
H15 1.866 -1.827 0.089
H16 0.630 -3.164 0.405

**N#CC/C=C/C=C/c1ccc([N+](=O)[O-])cc1**

Angles: N1–C2–C3 179°, C2–C3–C4 113°, C3–C4–C5 125°, C4–C5–C6 123°, C5–C6–C7 123°, C6–C7–C8 126°, C7–C8–C9 119°, C7–C8–C16 123°, C9–C8–C16 118°, C8–C9–C10 121°, C9–C10–C11 118°, C10–C11–N12 119°, C10–C11–C15 122°, N12–C11–C15 119°, C11–N12–O13 118°, C11–N12–O14 118°, O13–N12–O14 125°, C11–C15–C16 119°, C8–C16–C15 121°

C4=C5 E: C3 and C6 on opposite sides
C6=C7 E: C5 and C8 on opposite sides

atom x y z
N1 -3.813 4.525 0.596
C2 -4.186 3.505 0.202
C3 -4.625 2.202 -0.294
C4 -3.512 1.196 -0.376
C5 -2.238 1.422 -0.034
C6 -1.204 0.414 -0.135
C7 0.076 0.646 0.207
C8 1.177 -0.313 0.137
C9 2.421 0.053 0.663
C10 3.500 -0.819 0.639
C11 3.323 -2.069 0.071
N12 4.453 -3.002 0.039
O13 4.268 -4.099 -0.470
O14 5.511 -2.628 0.525
C15 2.108 -2.468 -0.470
C16 1.042 -1.585 -0.436
H17 -5.079 2.345 -1.275
H18 -5.418 1.838 0.363
H19 -3.803 0.220 -0.747
H20 -1.947 2.399 0.338
H21 -1.508 -0.561 -0.500
H22 0.334 1.631 0.581
H23 2.540 1.034 1.103
H24 4.460 -0.547 1.046
H25 2.017 -3.448 -0.909
H26 0.100 -1.891 -0.866